## Bond strengths of C=Cc1nc(C#N)co1 (computed, isolated molecules, 298.15 K, ±0.5 kcal/mol)

| bond | radicals formed | bond dissociation enthalpy (kcal/mol) |
| --- | --- | --- |
| C-H | C=[C]c1nc(C#N)co1 + hydrogen atom ([H]) | 108.8 |
| C-H | [CH]=Cc1nc(C#N)co1 + hydrogen atom ([H]) | 112.9 |
| C-H | C=Cc1nc(C#N)[c]o1 + hydrogen atom ([H]) | 122.5 |
| C-C | vinyl radical ([CH]=C) + N#Cc1co[c]n1 | 127.2 |
| C-C | C=Cc1n[c]co1 + [C]#N | 137.3 |